# Bonds broken and formed (calculated, gas phase, 298.15 K, bond dissociation enthalpies in kJ/mol, machine-learned potential, ±3 kJ/mol)

CC(=O)c1cccc(NC(=O)CN)c1 + hydrogen peroxide, OO -> NCC(=O)Nc1cccc(O)c1 + acetic acid, CC(=O)O; broken C-C in CC(=O)c1cccc(NC(=O)CN)c1 411.3, O-O in hydrogen peroxide, OO 209.5; formed C-O in NCC(=O)Nc1cccc(O)c1 469.6, C-O in acetic acid, CC(=O)O 457.5; ΔH 620.8 - 927.1 = -306.3 kJ/mol